## Computed reaction energies (isolated molecules, 298.15 K, machine-learned potential, ±3 kJ/mol)

reaction: heat of reaction (kJ/mol), Gibbs energy of reaction (kJ/mol)
C=CCNC(=O)C(C)N + O = CC(N)C(=O)NCCCO: -39.2, 7.4
C=CCNC(=O)C(C)N + ClCl = C=CCNC(=O)C(C)(N)Cl + Cl: -131.3, -128.0
N#Cc1csc(Cl)n1 + O = NC(=O)c1csc(Cl)n1: -103.8, -56.7
N#Cc1csc(Cl)n1 + ClCl = N#Cc1nc(Cl)sc1Cl + Cl: -96.6, -95.1